Deprotonation enthalpies, calculated (gas phase, 298.15 K, ±0.5 kcal/mol)

COC(=O)CNS(C)(=O)=O:

ion formed	atom	deprotonation enthalpy (kcal/mol)
COC(=O)C[N-]S(C)(=O)=O	N	343.8
COC(=O)[CH-]NS(C)(=O)=O	C	350.3
[CH2-]S(=O)(=O)NCC(=O)OC	C	364.8

COC(=O)COC(=O)CN:

ion formed	atom	deprotonation enthalpy (kcal/mol)
COC(=O)[CH-]OC(=O)CN	C	362.3
COC(=O)COC(=O)[CH-]N	C	366.1
COC(=O)COC(=O)C[NH-]	N	387.8